Reaction enthalpies from bond strengths, calculated (gas phase, 298.15 K, bond dissociation enthalpies in kJ/mol, from a machine-learned potential, ±2 kJ/mol):

CSC(=O)C(=O)OC(F)(F)F + OO → CSC(=O)O + O=C(O)OC(F)(F)F; broken C-C in CSC(=O)C(=O)OC(F)(F)F 318.2, O-O in OO 209.5; formed C-O in CSC(=O)O 429.8, C-O in O=C(O)OC(F)(F)F 464.2; ΔH 527.7 - 894.0 = -366.3 kJ/mol